Calculated geometry (gas phase, Å, at the energy minimum)

**CNc1c[nH]cn1, C4H7N3**

Rotational constants (GHz): 7.530, 2.044, 1.634

14
CNc1c[nH]cn1
H -1.898 1.108 0.163
H -2.846 -0.708 1.295
H 2.255 1.894 -1.703
N 1.996 0.043 -0.677
N 0.307 1.434 -0.984
H -1.574 -1.766 0.698
C -1.785 -0.761 1.065
C -0.133 0.329 -0.300
C 0.896 -0.554 -0.082
H 0.951 -1.508 0.405
H -1.212 -0.608 1.986
H 2.926 -0.329 -0.709
C 1.588 1.223 -1.191
N -1.472 0.204 0.034

**CNc1cc(Br)c(SC)c(Cl)c1[C@](C)(CCl)C[C@@H](CO)C(=O)O, C15H20BrCl2NO3S**

Rotational constants (GHz): 0.212, 0.124, 0.114

43
CNc1cc(Br)c(SC)c(Cl)c1[C@](C)(CCl)C[C@@H](CO)C(=O)O
H 1.977 -1.439 2.261
H 0.964 -2.187 1.043
C 1.821 0.483 0.667
O 3.499 1.019 -2.053
H -1.376 4.639 -2.885
H 2.720 -1.351 -0.088
C 0.559 0.713 2.813
H 2.640 0.600 1.382
N -1.466 -2.124 0.692
C -2.505 -3.103 0.423
H 1.873 -0.777 -2.547
C -2.132 1.817 -0.651
Cl -0.179 2.926 0.745
C 3.516 0.342 -1.058
H 5.303 0.753 -0.708
H 0.046 -1.996 -0.791
H -2.564 -3.312 -0.644
H 0.576 0.035 -1.688
C -2.693 -0.528 -0.579
Cl -0.901 0.285 3.757
H -0.239 3.570 -2.040
H -1.378 2.901 -3.245
H -2.229 -4.025 0.928
C -1.065 1.518 0.227
C 0.962 -1.482 1.864
Br -4.336 0.956 -2.280
H -3.352 -1.320 -0.891
C -0.719 0.222 0.668
H 0.336 -1.856 2.674
H 1.624 1.468 0.257
H -1.108 -2.204 1.625
S -2.498 3.457 -1.184
C 1.337 -0.744 -1.602
H 1.414 0.413 3.413
H 0.547 1.788 2.713
C -1.237 3.645 -2.465
H -3.491 -2.788 0.775
C 2.339 -0.409 -0.483
O 0.753 -2.024 -1.443
O 4.621 0.210 -0.292
C 0.594 -0.036 1.466
C -2.915 0.744 -1.063
C -1.635 -0.799 0.289

**CNc1cc(Br)c2cc(C(=O)O)ccc2c1, C12H10BrNO2**

Rotational constants (GHz): 0.512, 0.284, 0.183

26
CNc1cc(Br)c2cc(C(=O)O)ccc2c1
C -0.210 -2.184 -3.747
C -0.911 1.513 -0.668
C -0.138 1.397 1.705
Br -1.700 3.210 -0.398
C 1.076 -0.567 2.429
C -0.432 -0.315 -2.178
O 0.062 2.447 4.226
H 0.216 2.691 5.147
C 0.310 -0.421 0.130
H 1.582 -1.088 3.229
H 0.639 -1.967 -1.327
C 0.513 0.701 2.698
H -1.257 -0.400 -4.014
C 0.205 -0.992 -1.159
C 0.648 1.241 4.068
H -0.433 -2.383 -4.791
H 0.850 -2.375 -3.589
H -0.782 -2.878 -3.124
C -0.998 0.963 -1.911
H 1.403 -2.081 0.968
C 0.974 -1.110 1.178
N -0.518 -0.801 -3.464
H -0.566 2.365 1.918
O 1.216 0.680 4.972
H -1.497 1.500 -2.707
C -0.253 0.855 0.409

**CNc1cc(Br)ccc1SC, C8H10BrNS**

Rotational constants (GHz): 1.364, 0.337, 0.282

21
CNc1cc(Br)ccc1SC
C -0.746 -0.297 2.357
C -1.963 -0.878 0.400
N 1.448 0.113 -0.564
Br -0.658 -0.078 4.233
C -1.040 0.896 -2.665
C 2.758 0.243 0.032
C 0.388 -0.023 1.608
S -0.935 -0.832 -2.137
H -1.965 1.339 -2.308
H 2.811 1.141 0.647
H 1.290 0.299 2.105
C -0.852 -0.604 -0.388
H -2.796 -0.942 2.390
H 3.025 -0.616 0.655
H -1.032 0.895 -3.753
H -0.186 1.458 -2.295
H -2.870 -1.212 -0.085
C -1.930 -0.731 1.783
H 1.411 -0.337 -1.466
H 3.491 0.340 -0.763
C 0.352 -0.174 0.216